Tautomers (calculated, gas phase, 298.15 K, ±0.4 kcal/mol):

| tautomer A | tautomer B | ΔH (A to B) (kcal/mol) | ΔG (A to B) (kcal/mol) | B at equilibrium (%) |
| --- | --- | --- | --- | --- |
| N#CC1CC(C=O)CO1 | N#CC1CC(=CO)CO1 | 8.1 | 7.8 | <1 |